Conformers, computed (isolated molecules, atoms numbered as in the SMILES, hydrogens last, ±0.004 eV):

CP(C)[C@@]1(CO)CCCC[C@@H]1C(=O)N[C@H](N)n1nccc1CO:

conformer: shape | relative energy (eV)
1: C1-P2-C4-C5 57°; P2-C4-C5-O6 -163°; C4-C5-O6-H32 79°; C10-C11-C12-O13 -78°; C11-C12-N14-C15 -172°; P2 on C4 equatorial; C5 on C4 axial; C12 on C11 equatorial; hydrogen bond O6-H···O13 1.96 Å; hydrogen bond O23-H···N16 2.01 Å | 0.000
2: C1-P2-C4-C5 -77°; P2-C4-C5-O6 58°; C4-C5-O6-H32 155°; C10-C11-C12-O13 -86°; C11-C12-N14-C15 -161°; P2 on C4 axial; C5 on C4 equatorial; C12 on C11 axial; hydrogen bond N14-H···O23 2.00 Å | 0.263
3: C1-P2-C4-C5 -76°; P2-C4-C5-O6 76°; C4-C5-O6-H32 78°; C10-C11-C12-O13 -54°; C11-C12-N14-C15 -180°; P2 on C4 equatorial; C5 on C4 axial; C12 on C11 equatorial | 0.283
4: C1-P2-C4-C5 172°; P2-C4-C5-O6 58°; C4-C5-O6-H32 179°; C10-C11-C12-O13 -18°; C11-C12-N14-C15 -171°; P2 on C4 equatorial; C5 on C4 axial; C12 on C11 equatorial; hydrogen bond N16-H···O13 2.25 Å | 0.352
5: C1-P2-C4-C5 -168°; P2-C4-C5-O6 -177°; C4-C5-O6-H32 145°; C10-C11-C12-O13 132°; C11-C12-N14-C15 -169°; hydrogen bond O6-H···N18 1.99 Å; hydrogen bond N14-H···O6 2.09 Å | 0.404

CP(C)[C@@]1(CO)CCCC[C@H]1C(=O)N[C@@H](N)n1nccc1CO:

1: C1-P2-C4-C5 54°; P2-C4-C5-O6 -69°; C4-C5-O6-H32 -168°; C10-C11-C12-O13 55°; C11-C12-N14-C15 -172°; P2 on C4 equatorial; C5 on C4 axial; C12 on C11 axial; hydrogen bond O23-H···N16 1.98 Å | 0.000
2: C1-P2-C4-C5 32°; P2-C4-C5-O6 62°; C4-C5-O6-H32 74°; C10-C11-C12-O13 56°; C11-C12-N14-C15 -163°; P2 on C4 equatorial; C5 on C4 axial; C12 on C11 axial; hydrogen bond N14-H···O23 2.03 Å; hydrogen bond O23-H···N16 1.99 Å | 0.077
3: C1-P2-C4-C5 28°; P2-C4-C5-O6 62°; C4-C5-O6-H32 73°; C10-C11-C12-O13 65°; C11-C12-N14-C15 169°; P2 on C4 equatorial; C5 on C4 axial; C12 on C11 axial; hydrogen bond O23-H···O13 1.85 Å | 0.153
4: C1-P2-C4-C5 61°; P2-C4-C5-O6 -64°; C4-C5-O6-H32 -167°; C10-C11-C12-O13 -122°; C11-C12-N14-C15 169°; P2 on C4 equatorial; C5 on C4 axial; C12 on C11 axial | 0.257
5: C1-P2-C4-C5 39°; P2-C4-C5-O6 -82°; C4-C5-O6-H32 74°; C10-C11-C12-O13 63°; C11-C12-N14-C15 -176°; P2 on C4 equatorial; C5 on C4 axial; C12 on C11 axial | 0.313

O[C@@H](c1ccccc1)c1ncon1:

1: H14-O1-C2-C3 -78°; O1-C2-C3-C4 178°; O1-C2-C9-N10 -43° | 0.000
2: H14-O1-C2-C3 -132°; O1-C2-C3-C4 -156°; O1-C2-C9-N10 175°; hydrogen bond O1-H···N13 2.14 Å | 0.042
3: H14-O1-C2-C3 46°; O1-C2-C3-C4 -135°; O1-C2-C9-N10 -60° | 0.064
4: H14-O1-C2-C3 45°; O1-C2-C3-C4 51°; O1-C2-C9-N10 160° | 0.104